## House of single atoms of O and P, P8O8, computed

Start (Å):
O -3.87 -0.02 -0.05
P -2.01 0.04 -0.01
O -0.22 0.07 0.02
P 1.57 0.09 0.05
O 3.39 0.05 -0.07
P 3.95 1.45 -0.01
O 3.85 3.20 0.04
P 3.89 4.99 -0.09
O 2.78 6.25 -0.03
P 1.49 7.53 0.02
O 0.24 8.84 -0.01
P -1.09 7.85 0.05
O -2.45 6.69 0.01
P -3.78 5.29 0.09
O -3.82 3.65 -0.05
P -3.91 1.86 0.02

Relaxed: P8O8
Energy released: 417 kcal/mol, ±2%

Relaxed positions (Å):
O (-3.81, 2.26, -1.29); P (-0.72, 1.76, -1.55); O (-0.26, 0.22, -0.89); P (0.62, 0.30, 0.48); O (3.04, 2.23, 1.72); P (3.26, 3.13, 0.58); O (1.89, 3.20, -0.30); P (0.50, 2.45, 0.09); O (-0.11, 3.38, 1.18); P (1.81, 7.47, -0.57); O (0.20, 8.00, -0.61); P (0.18, 7.04, 0.74); O (-0.40, 5.63, 0.10); P (-1.35, 4.58, 0.92); O (-2.06, 3.93, -0.32); P (-2.75, 2.26, -0.27)

## Star of single atoms of C and H, C10H10

Start (Å):
C -0.22 2.65 0.06
H -0.62 1.74 0.09
C -0.98 0.64 0.08
H -1.29 -0.30 0.10
C -1.54 -1.35 0.10
H -2.01 -2.33 -0.02
C -1.05 -2.07 -0.04
H -0.11 -1.45 0.05
C 0.68 -0.82 -0.09
H 1.69 -0.26 -0.06
C 2.53 0.35 0.09
H 3.32 1.04 0.08
C 1.58 1.15 0.10
H 0.32 1.14 -0.04
C -1.63 1.13 -0.03
H -2.75 1.14 -0.04
C -2.49 0.38 -0.11
H 0.88 -2.22 -0.14
C 1.84 -2.74 0.12
H 1.70 -1.22 0.05

Relaxed: C4H2, C2H4 and 2 C2H2
Energy released: 8606 kJ/mol, ±2%

## Stick-man of single atoms of H and O, H8O10

Start (Å):
O (1.10, 0.02, -0.02); O (0.64, 0.93, 0.06); H (-1.16, 0.05, -0.01); O (-0.58, -0.96, -0.00); O (0.52, -0.99, 0.08); H (0.08, -2.20, 0.01); O (-0.05, -3.16, 0.09); O (-0.06, -4.35, 0.03); O (-2.66, -1.64, 0.13); H (-1.53, -1.85, 0.10); O (1.55, -1.98, -0.03); H (2.50, -1.89, -0.01); O (-1.89, -7.34, -0.04); H (-1.45, -6.46, 0.03); H (-0.89, -5.65, 0.05); H (0.75, -5.69, -0.02); O (1.27, -6.45, -0.03); H (1.79, -7.39, 0.06)

Relaxed: 2 H2O2, HO2, H2O, O2 and HO
Energy released: 3100 kJ/mol, ±2%

## Wheel of single atoms of Cl, Na and O, Na4Cl18O5

Start (Å):
Cl (6.19, 0.02, -0.02); Cl (5.70, 2.02, -0.08); Cl (4.59, 3.90, -0.09); Cl (3.09, 5.40, 0.02); Cl (0.89, 6.01, -0.03); Cl (-1.00, 6.02, 0.11); Cl (-3.05, 5.36, -0.10); Cl (-4.64, 3.87, 0.02); Cl (-5.70, 2.09, 0.11); Cl (-6.17, -0.02, -0.05); Cl (-5.77, -2.07, 0.00); Cl (-4.56, -3.79, -0.06); Cl (-3.03, -5.40, 0.03); Cl (-1.08, -5.90, -0.04); Cl (1.08, -6.03, -0.11); Cl (3.20, -5.44, -0.07); Cl (4.61, -3.89, -0.00); Cl (5.59, -2.16, 0.12); O (-4.12, 0.02, 0.10); O (-2.07, 0.07, -0.06); O (0.10, -0.02, -0.03); O (2.02, -0.02, 0.07); O (4.08, 0.03, -0.08); Na (-0.02, -4.09, 0.09); Na (-0.07, -2.10, -0.00); Na (0.03, 2.10, 0.03); Na (0.04, 4.19, 0.01)

Relaxed: Na3Cl7O5, NaCl5 and 3 Cl2
Energy released: 30.8 eV, ±2%

Heated to 2200 K, 1.5 ps at each temperature: Na4Cl5O3, 6 Cl2 (chlorine), O2 (oxygen) and Cl